Computed conformers of CP(C)C#CCc1ccc(C#N)cc1 (gas phase, atoms numbered as in the SMILES, hydrogens last, machine-learned potential, ±0.4 kJ/mol):

conformer	shape	relative energy (kJ/mol)
1	C5-C6-C7-C8 -90°	0.00
2	C5-C6-C7-C8 85°	0.08
3	C5-C6-C7-C8 -87°	0.17
4	C5-C6-C7-C8 -88°	0.39
5	C5-C6-C7-C8 -89°	0.71